Calculated reaction enthalpies from bond strengths (gas phase, 298.15 K, bond dissociation enthalpies in kJ/mol, machine-learned potential, ±2 kJ/mol)

NC(=O)CC(=O)c1cccc(Br)c1 + methane (C) → CC(=O)CC(N)=O + bromobenzene (Brc1ccccc1): ΔH 19.2 kJ/mol
  broken: C-C in NC(=O)CC(=O)c1cccc(Br)c1 413.5, C-H in methane (C) 438.0
  formed: C-C in CC(=O)CC(N)=O 360.4, C-H in bromobenzene (Brc1ccccc1) 471.9

C#Cc1cncc([N+](=O)[O-])c1 + hydrogen sulfide (S) → O=[N+]([O-])c1cncc(S)c1 + acetylene (C#C): ΔH 39.6 kJ/mol
  broken: C-C in C#Cc1cncc([N+](=O)[O-])c1 584.2, S-H in hydrogen sulfide (S) 380.5
  formed: C-S in O=[N+]([O-])c1cncc(S)c1 367.9, C-H in acetylene (C#C) 557.2